Conformers of C1CC[C@@H]2OCC[C@@H]2NC1 (calculated, isolated molecules, atoms numbered as in the SMILES, hydrogens last, ±0.1 kcal/mol)

conformer: shape, ΔE (kcal/mol)
- 1: differs in other angles, 0.00
- 2: differs in other angles, 0.28
- 3: differs in other angles, 1.03
- 4: differs in other angles, 1.24
- 5: differs in other angles, 2.92